# Geometry (computed, gas phase, Å, at the energy minimum)

20
C8H10OSi
C -2.331 -0.496 0.234
H 1.354 1.769 -1.130
H 2.529 -0.127 1.086
C 1.967 -2.158 -0.718
H -3.052 -1.268 0.005
H 0.848 0.397 -2.109
H -1.010 -1.057 -1.365
H -1.780 2.039 2.406
O 1.199 -2.462 -1.612
C -1.184 -0.375 -0.543
C -0.470 1.479 0.805
H 2.438 -2.968 -0.124
Si 2.387 -0.321 -0.371
H 3.692 -0.064 -1.020
C -1.617 1.359 1.582
C 1.018 0.733 -1.085
C -2.552 0.370 1.298
C -0.241 0.617 -0.269
H 0.253 2.253 1.032
H -3.445 0.277 1.900
SMILES: O=C[SiH2]Cc1ccccc1